Computed bond dissociation enthalpy by substituent (gas phase, 298.15 K, machine-learned potential, ±1.8 kJ/mol)

substituent	molecule	product	bond dissociation enthalpy (kJ/mol)
acetamido	CCC#CCNC(C)=O	[C]#CCC + [CH2]NC(C)=O	486
mercapto	CCC#CCS	[C]#CCC + [CH2]S	486
carboxy	CCC#CCC(=O)O	[C]#CCC + [CH2]C(=O)O	495
methoxy	CCC#CCOC	[C]#CCC + [CH2]OC	497
fluoro	CCC#CCF	[C]#CCC + [CH2]F	515
methyl	CCC#CCC	[CH2]C + [C]#CCC	517
isopropyl	CCC#CCC(C)C	[C]#CCC + [CH2]C(C)C	523
tert-butyl	CCC#CCC(C)(C)C	[C]#CCC + [CH2]C(C)(C)C	526

substituent	molecule	product	bond dissociation enthalpy (kJ/mol)
vinyl	C=Cc1cccc(CCC2CC2)c1	C=Cc1[c]ccc(CCC2CC2)c1 + [H]	471
ethyl	CCc1cccc(CCC2CC2)c1	CCc1[c]ccc(CCC2CC2)c1 + [H]	472
H	c1ccc(CCC2CC2)cc1	[c]1ccc(CCC2CC2)cc1 + [H]	472
mercapto	Sc1cccc(CCC2CC2)c1	Sc1[c]ccc(CCC2CC2)c1 + [H]	473
amino	Nc1cccc(CCC2CC2)c1	Nc1[c]ccc(CCC2CC2)c1 + [H]	474
methylthio	CSc1cccc(CCC2CC2)c1	CSc1[c]ccc(CCC2CC2)c1 + [H]	475
methoxycarbonyl	COC(=O)c1cccc(CCC2CC2)c1	COC(=O)c1[c]ccc(CCC2CC2)c1 + [H]	476
fluoro	Fc1cccc(CCC2CC2)c1	Fc1[c]ccc(CCC2CC2)c1 + [H]	483

substituent	molecule	product	bond dissociation enthalpy (kJ/mol)
benzyl	NC(CC=O)CCc1ccccc1	[NH]C(CC=O)CCc1ccccc1 + [H]	420
hydroxy	NC(CO)CC=O	[NH]C(CO)CC=O + [H]	422
acetyl	CC(=O)CC(N)CC=O	CC(=O)CC([NH])CC=O + [H]	422
vinyl	C=CCC(N)CC=O	C=CCC([NH])CC=O + [H]	424
H	CC(N)CC=O	CC([NH])CC=O + [H]	425
dimethylamino	CN(C)CC(N)CC=O	CN(C)CC([NH])CC=O + [H]	427
cyano	N#CCC(N)CC=O	N#CCC([NH])CC=O + [H]	428
trifluoromethyl	NC(CC=O)CC(F)(F)F	[NH]C(CC=O)CC(F)(F)F + [H]	429